## Computed reaction energies (gas phase, 298.15 K, ±0.4 to 0.8 kcal/mol)

reaction,reaction enthalpy (kcal/mol),Gibbs energy of reaction (kcal/mol)
OC(S)C(F)F -> O=C(S)C(F)F + [H][H],15.6,6.7
OC(S)C(F)F -> FC(F)=CS + O,16.0,4.4
OC(S)C(F)F + C -> CC(F)F + OCS,1.3,-0.9
OC(S)C(F)F + C -> CC(O)S + FCF,4.6,2.9
OC(S)C1CC1 + [H][H] -> CCCC(O)S,-36.2,-28.7
OC(S)C1CC1 + C -> CC1CC1 + OCS,7.0,4.7
OC(S)C1CC1 -> SC=C1CC1 + O,20.5,8.8
OC(S)C1CC1 -> O=C(S)C1CC1 + [H][H],6.8,-2.0
OC(S)C1CCC1 + ClCl -> OC(S)C1CCC1Cl + Cl,-32.7,-32.3
OC(S)C1CCC1 + C -> CC1CCC1 + OCS,7.3,5.1
OC(S)C1CCC1 + [H][H] -> CCC(C)C(O)S,-33.9,-26.7
OC(S)C1CCC1 + [H][H] -> CCCCC(O)S,-33.6,-26.8
OC(S)C1CO1 -> O=C(S)C1CO1 + [H][H],10.7,2.2
OC(S)C1CO1 + ClCl -> OC(S)C1OC1Cl + Cl,-30.0,-29.6
OC(S)C1CO1 -> SC=C1CO1 + O,19.0,7.1
OC(S)C1CO1 + ClCl -> OC(S)(Cl)C1CO1 + Cl,-30.4,-29.5
OC(S)CCl -> C=C(O)S + Cl,11.3,0.7
OC(S)CCl -> O=C(S)CCl + [H][H],12.3,3.3
OC(S)CCl + ClCl -> OC(S)(Cl)CCl + Cl,-30.5,-29.6
OC(S)CCl + O -> OCC(O)S + Cl,3.4,4.1
OC(S)Cl + O -> OC(O)S + Cl,-1.0,-0.6
OC(S)Cl + ClCl -> OC(S)(Cl)Cl + Cl,-24.3,-23.7
OC(S)Cl -> O=C(S)Cl + [H][H],7.5,-1.1
OC(S)Oc1ccccc1 + ClCl -> OC(S)Oc1cccc(Cl)c1 + Cl,-29.1,-28.6
OC(S)Oc1ccccc1 + O[N+](=O)[O-] -> O=[N+]([O-])c1cccc(OC(O)S)c1 + O,-30.1,-28.7
OC(S)Oc1ccccc1 + ClCl -> OC(S)Oc1ccc(Cl)cc1 + Cl,-28.9,-28.4
OC(S)Oc1ccccc1 + ClCl -> OC(S)(Cl)Oc1ccccc1 + Cl,-26.7,-25.9
OC(S)S + ClCl -> OC(S)(S)Cl + Cl,-26.8,-25.5
OC(S)S -> O=C(S)S + [H][H],5.4,-2.3